## Computed conformers (isolated molecules, atoms numbered as in the SMILES, hydrogens last, machine-learned potential, ±0.1 kcal/mol)

### O=C/C=C/[C@H](O)c1ccccc1

| conformer | shape | relative energy (kcal/mol) |
| --- | --- | --- |
| 1 | O1-C2-C3-C4 180°; C3-C4-C5-O6 3°; C4-C5-O6-H17 -170°; C4-C5-C7-C8 -115° | 0.00 |
| 2 | O1-C2-C3-C4 -179°; C3-C4-C5-O6 139°; C4-C5-O6-H17 -179°; C4-C5-C7-C8 -106° | 0.69 |
| 3 | O1-C2-C3-C4 -179°; C3-C4-C5-O6 -128°; C4-C5-O6-H17 -171°; C4-C5-C7-C8 -102° | 0.80 |
| 4 | O1-C2-C3-C4 -2°; C3-C4-C5-O6 3°; C4-C5-O6-H17 -171°; C4-C5-C7-C8 -113° | 1.75 |
| 5 | O1-C2-C3-C4 180°; C3-C4-C5-O6 121°; C4-C5-O6-H17 -51°; C4-C5-C7-C8 -77° | 1.96 |

### O=C/C=C\[C@H](O)c1ccccc1

| conformer | shape | relative energy (kcal/mol) |
| --- | --- | --- |
| 1 | O1-C2-C3-C4 19°; C3-C4-C5-O6 -73°; C4-C5-O6-H17 72°; C4-C5-C7-C8 118°; hydrogen bond O6-H···O1 2.00 Å | 0.00 |
| 2 | O1-C2-C3-C4 -13°; C3-C4-C5-O6 -144°; C4-C5-O6-H17 -174°; C4-C5-C7-C8 -102° | 0.42 |
| 3 | O1-C2-C3-C4 -179°; C3-C4-C5-O6 -125°; C4-C5-O6-H17 56°; C4-C5-C7-C8 -83° | 1.24 |